**Isomers of C18H17N3O (computed, gas phase, 298.15 K, from a machine-learned potential, ±0.9 kcal/mol)**

isomer: relative enthalpy (kcal/mol)
- CC(C)c1cnnc(NC(=O)c2cccc3ccccc23)c1: 13.9
- CC(=O)Nc1cccc2c1NC[C@@H]2Cc1ccc(C#N)cc1: 0.0
- C=Cc1ccc2c(Cc3ccccc3CCO)nnnc2c1: 61.0
- c1ccc2c(c1)COC[C@@H]2NCc1cnc2ccccc2n1: 23.9
- c1cnc2nc(CO[C@@H]3CCCc4ccncc43)ccc2c1: 18.5
- COc1c(C#CN2CCC2)cccc1/C=N/c1cccnc1: 105.4
- C[C@@H](c1ccccc1)c1ccnc(COc2cnccn2)c1: 23.9
- CC(=O)Nc1cccc(CCc2cccc3ccnnc23)c1: 17.4